Computed positions (Å) and forces (eV/Å, ±0.009), a distorted molecule. Atoms in the order of the SMILES, hydrogens last

CC(=O)C[SiH2]S(C)(=O)=O:

Energy above the relaxed shape: 0.37 eV

atom	x (Å)	y (Å)	z (Å)	Fx (eV/Å)	Fy (eV/Å)	Fz (eV/Å)
C1	-1.01	-2.18	-1.07	0.02	0.03	0.01
C2	-1.21	-0.87	-0.36	-0.01	0.03	-0.04
O3	-1.52	0.15	-0.94	0.03	-0.02	0.02
C4	-0.99	-0.85	1.13	-0.01	0.01	0.02
Si5	-0.13	0.74	1.62	-0.01	-0.01	0.01
S6	1.60	0.90	0.25	0.09	0.09	0.04
C7	1.16	1.97	-1.09	5.02	2.28	2.86
O8	2.70	1.52	0.96	0.00	-0.01	0.03
O9	1.78	-0.43	-0.31	-0.01	-0.03	-0.02
H10	-1.54	-2.98	-0.56	-0.01	-0.02	0.01
H11	-1.33	-2.10	-2.10	0.00	0.00	0.00
H12	0.06	-2.41	-1.03	-0.01	0.00	0.00
H13	-0.42	-1.71	1.47	0.01	-0.02	0.00
H14	-1.97	-0.89	1.62	0.00	0.00	0.00
H15	0.48	0.65	2.95	0.00	0.00	0.00
H16	-0.95	1.96	1.48	0.00	0.00	0.00
H17	0.99	2.97	-0.69	0.08	0.00	0.03
H18	0.39	1.62	-1.53	-5.24	-2.36	-2.99
H19	2.03	1.97	-1.75	0.05	0.03	0.06